Computed electron affinities of radicals (gas phase, 298.15 K, machine-learned potential, ±2 kJ/mol)

| radical | anion | electron affinity (kJ/mol) |
| --- | --- | --- |
| C=CC=C(Cl)C(=O)[CH]Cl | C=CC=C(Cl)C(=O)[CH-]Cl | 245 |